Tautomers, calculated (isolated molecules, 298.15 K, ±0.02 eV)

tautomer A,tautomer B,ΔH (A to B) (eV),ΔG (A to B) (eV)
CSC=C(O)C=CCCO,CSCC(=O)C=CCCO,-0.256,-0.204
CSCC(O)=CC=CCO,CSCC(=O)C=CCCO,-0.288,-0.253
CSCC(=O)CC=CCO,CSCC(=O)C=CCCO,-0.073,-0.081
CSC=C(O)CC=CCO,CSCC(=O)C=CCCO,-0.387,-0.336
CSC=C(O)C=CCCc1ccccc1,CSCC(=O)C=CCCc1ccccc1,-0.289,-0.293
CSCC(=O)CC=CCc1ccccc1,CSCC(=O)C=CCCc1ccccc1,-0.110,-0.089
CSC=C(O)CC=CCc1ccccc1,CSCC(=O)C=CCCc1ccccc1,-0.389,-0.399
CSCC(O)=CC=CCc1ccccc1,CSCC(=O)C=CCCc1ccccc1,-0.261,-0.259
CSC=C(O)C=CCN,CSCC(=O)C=CCN,-0.219,-0.231
CSC=C(O)C=CCN=C(C)O,CSCC(=O)C=CCNC(C)=O,-0.791,-0.788
C=C(O)NCC=CC(=O)CSC,CSCC(=O)C=CCNC(C)=O,-1.073,-1.079
CSCC(=O)C=CCN=C(C)O,CSCC(=O)C=CCNC(C)=O,-0.510,-0.510
CSC=C(O)C=CCNC(C)=O,CSCC(=O)C=CCNC(C)=O,-0.201,-0.187
CSC=C(O)C=CCO,CSCC(=O)C=CCO,-0.215,-0.226
CSC=C(O)C=CCS,CSCC(=O)C=CCS,-0.197,-0.206
CSC=C(O)C=CCS(C)(=O)=O,CSCC(=O)C=CCS(C)(=O)=O,-0.221,-0.202
CSCC(=O)CC=Cc1ccccc1,CSCC(=O)C=CCc1ccccc1,0.011,0.022
CSC=C(O)C=CCc1ccccc1,CSCC(=O)C=CCc1ccccc1,-0.213,-0.216
CSC=C(O)CC=Cc1ccccc1,CSCC(=O)C=CCc1ccccc1,-0.282,-0.277
CSCC(O)=CC=Cc1ccccc1,CSCC(=O)C=CCc1ccccc1,-0.104,-0.113